# Isomers, calculated (gas phase, 298.15 K, from a machine-learned potential, ±0.3 kcal/mol)

## C4H3N3

| isomer | enthalpy above the lowest of these (kcal/mol) |
| --- | --- |
| C#Cn1cncn1 | 44.1 |
| N#Cc1cn[nH]c1 | 0.0 |
| N#Cn1cccn1 | 17.6 |
| C#Cn1nccn1 | 58.6 |
| C#Cc1nc[nH]n1 | 30.8 |

## C5H8O4S

| isomer | enthalpy above the lowest of these (kcal/mol) |
| --- | --- |
| CS(=O)(=O)C(=O)/C=C/CO | 0.0 |
| CS(=O)(=O)C(=O)/C=C\CO | 1.9 |